Interaction energies (calculated, isolated molecules, molecules kept rigid in the shapes that they have in contact, zero with the same shapes far apart, machine-learned potential, ±0.1 kcal/mol)

C1CCC1 and CC#N, C···C

| distance (Å) | energy (kcal/mol) |
| --- | --- |
| 3.16 | -1.0 |
| 3.36 | -2.0 |
| 3.56 | -2.2 |
| 3.76 | -2.1 |
| 3.96 | -1.8 |
| 4.26 | -1.4 |
| 4.56 | -1.0 |
| 5.06 | -0.6 |
| 5.56 | -0.4 |
| 6.56 | -0.2 |
| 7.56 | -0.1 |
| 9.56 | 0.0 |

O=C(Br)CCO and COC=O, H···O

| distance (Å) | energy (kcal/mol) |
| --- | --- |
| 1.50 | -3.2 |
| 1.70 | -7.9 |
| 1.90 | -8.9 |
| 2.10 | -8.3 |
| 2.30 | -7.3 |
| 2.60 | -5.6 |
| 2.90 | -4.2 |
| 3.40 | -2.6 |
| 3.90 | -1.7 |
| 4.90 | -0.8 |
| 5.90 | -0.4 |
| 7.90 | -0.2 |

CS(=O)(=O)C=N and CC=O, S···C

| distance (Å) | energy (kcal/mol) |
| --- | --- |
| 3.28 | -4.5 |
| 3.48 | -7.3 |
| 3.68 | -8.0 |
| 3.88 | -7.6 |
| 4.08 | -6.8 |
| 4.38 | -5.4 |
| 4.68 | -4.2 |
| 5.18 | -2.8 |
| 5.68 | -1.9 |
| 6.68 | -1.0 |
| 7.68 | -0.6 |
| 9.68 | -0.3 |